Calculated enthalpies of homolysis of Cc1cccc(O)c1 (isolated molecules, 298.15 K, ±0.5 kcal/mol):

{"bond": "C-H", "radicals_formed": "Cc1cc[c]c(O)c1 + [H] (hydrogen atom)", "enthalpy_of_homolysis_kcal_per_mol": 113.5}
{"bond": "C-H", "radicals_formed": "Cc1[c]ccc(O)c1 + [H] (hydrogen atom)", "enthalpy_of_homolysis_kcal_per_mol": 113.5}
{"bond": "C-H", "radicals_formed": "Cc1[c]c(O)ccc1 + [H] (hydrogen atom)", "enthalpy_of_homolysis_kcal_per_mol": 113.1}
{"bond": "C-H", "radicals_formed": "Cc1c[c]cc(O)c1 + [H] (hydrogen atom)", "enthalpy_of_homolysis_kcal_per_mol": 112.5}
{"bond": "C-O", "radicals_formed": "Cc1c[c]ccc1 + [OH] (hydroxyl radical)", "enthalpy_of_homolysis_kcal_per_mol": 111.3}
{"bond": "C-C", "radicals_formed": "[CH3] (methyl radical) + Oc1c[c]ccc1", "enthalpy_of_homolysis_kcal_per_mol": 103.2}
{"bond": "C-H", "radicals_formed": "[CH2]c1cccc(O)c1 + [H] (hydrogen atom)", "enthalpy_of_homolysis_kcal_per_mol": 89.6}
{"bond": "O-H", "radicals_formed": "Cc1cccc([O])c1 + [H] (hydrogen atom)", "enthalpy_of_homolysis_kcal_per_mol": 87.1}